## Isomers (computed, isolated molecules, 298.15 K)

### C8H13NO2 (±0.2 kcal/mol)

isomer: ΔH relative to the lowest isomer listed (kcal/mol)
NC(=O)C/C(O)=C/C1CCC1: 0.0
NC(=O)C/C(O)=C\C1CCC1: 1.8

### C10H11N3O (±0.6 kcal/mol)

CCc1cc(C#N)nc(NC(C)=O)c1: 0.0
CNc1ccc(NC(C)=O)cc1C#N: 6.0
CNc1ccc(CO)c2ccnnc12: 35.6
CNc1cccc2cnnc(CO)c12: 36.1
c1cnnc(CCCc2cocn2)c1: 45.6
c1ccc(CCCc2nnon2)cc1: 66.2
c1cnn(CN[C@@H]2Cc3cocc32)c1: 87.0
C(#C[C@@H]1CCCOC1)c1ccnnn1: 103.4

### C10H15F2NOS (±0.7 kcal/mol)

CC(=O)[C@@H]1CNC[C@@H]2SCC[C@@]21C(F)F: 0.0
O/N=C(/C(F)F)[C@@H]1CC[C@@H]2CCSC[C@H]21: 30.9

### C10H12O3 (±0.6 kcal/mol)

O=C(O)Cc1ccc(CCO)cc1: 0.0
CCc1cc(O)cc(C(=O)OC)c1: 2.8
CC(=O)Oc1cc(C)cc(CO)c1: 8.0
COCc1ccc(C(=O)OC)cc1: 19.6
COCc1ccc(OC(C)=O)cc1: 20.3

### C8H9ClO (±0.2 kcal/mol)

C=CO[C@@H](Cl)/C=C\C#CC: 0.0
C=CO[C@@H](Cl)/C=C/C#CC: 0.7

### C8H8FNO (±0.5 kcal/mol)

NC(=O)Cc1cccc(F)c1: 0.0
CNC(=O)c1cccc(F)c1: 6.0
O=C(CF)Nc1ccccc1: 6.7
O=Cc1cccc(NCF)c1: 18.6

### C9H14OSi (±0.2 kcal/mol)

C=C[C@@H](C#CC)OC/C=C/[SiH3]: 0.0
C=C[C@@H](C#CC)OC/C=C\[SiH3]: 0.6

### C7H15N (±0.18 kcal/mol)

C/C(N)=C/C(C)(C)C: 0.0
C/C(N)=C\C(C)(C)C: 2.1